## Conformers, computed (gas phase, atoms numbered as in the SMILES, hydrogens last, ±0.1 kcal/mol)

### C#C[C@@]1(C#Cc2ncncc2C)C[C@H]2CC[C@@H]2CCO1

conformer  shape                    ΔE (kcal/mol)
1          differs in other angles  0.00
2          differs in other angles  0.69
3          differs in other angles  1.80
4          differs in other angles  6.91
5          differs in other angles  7.85

### C#C[C@@]1(C#N)C[C@@H](S(N)(=O)=O)[C@@H](S(C)(=O)=O)[C@@H]1Cl

conformer  shape                                                                                        ΔE (kcal/mol)
1          C6-C7-S8-N9 177°; C7-S8-N9-H23 -73°; C7-C12-S13-C14 -160°; hydrogen bond N9-H···O16 2.09 Å   0.00
2          C6-C7-S8-N9 46°; C7-S8-N9-H23 57°; C7-C12-S13-C14 -92°; hydrogen bond N9-H···O16 1.93 Å      0.48
3          C6-C7-S8-N9 42°; C7-S8-N9-H23 86°; C7-C12-S13-C14 -95°; hydrogen bond N9-H···O16 2.04 Å      0.75
4          C6-C7-S8-N9 179°; C7-S8-N9-H23 -91°; C7-C12-S13-C14 58°; hydrogen bond N9-H···O16 2.05 Å     1.66
5          C6-C7-S8-N9 -178°; C7-S8-N9-H23 -95°; C7-C12-S13-C14 -176°; hydrogen bond N9-H···O15 2.08 Å  1.82